Reaction thermochemistry, computed (gas phase, 298.15 K, machine-learned potential, ±0.03 eV)

reaction: reaction enthalpy (eV), Gibbs energy of reaction (eV)
NC(=O)C(N)C(=O)OC(Cl)Cl + hydrogen chloride (Cl) = NC(=O)C(N)C(=O)OCCl + chlorine (ClCl): 1.069, 1.034
CC(=O)OCCl + NCC(N)=O = NC(=O)C(N)C(=O)OCCl + methane (C): -0.176, -0.023
NC(=O)C(N)C(=O)O + OCS = NC(=O)C(N)C(=O)OCS + water (O): 0.034, 0.071
acetamide (CC(N)=O) + NCC(=O)OCS = NC(=O)C(N)C(=O)OCS + methane (C): -0.194, -0.011